Conformers, computed (gas phase, atoms numbered as in the SMILES, hydrogens last, ±0.1 kcal/mol)

**ON[C@H]1C[N@]1CNc1cccc2occc12**

conformer	shape	energy above the lowest (kcal/mol)
1	H17-O1-N2-C3 105°; O1-N2-C3-C4 -155°; C4-N5-C6-N7 -151°; N5-C6-N7-C8 -66°; C6-N7-C8-C9 -46°	0.00
2	H17-O1-N2-C3 114°; O1-N2-C3-C4 -160°; C4-N5-C6-N7 88°; N5-C6-N7-C8 -77°; C6-N7-C8-C9 -57°	1.09
3	H17-O1-N2-C3 127°; O1-N2-C3-C4 73°; C4-N5-C6-N7 93°; N5-C6-N7-C8 -67°; C6-N7-C8-C9 119°	1.11
4	H17-O1-N2-C3 126°; O1-N2-C3-C4 72°; C4-N5-C6-N7 90°; N5-C6-N7-C8 -75°; C6-N7-C8-C9 -55°	1.46

**ON[C@H]1C[N@@]1CNc1cccc2occc12**

conformer	shape	energy above the lowest (kcal/mol)
1	H17-O1-N2-C3 77°; O1-N2-C3-C4 -158°; C4-N5-C6-N7 147°; N5-C6-N7-C8 -179°; C6-N7-C8-C9 -115°	0.00
2	H17-O1-N2-C3 113°; O1-N2-C3-C4 -175°; C4-N5-C6-N7 168°; N5-C6-N7-C8 -91°; C6-N7-C8-C9 -44°	0.13
3	H17-O1-N2-C3 84°; O1-N2-C3-C4 -159°; C4-N5-C6-N7 149°; N5-C6-N7-C8 170°; C6-N7-C8-C9 17°	0.39
4	H17-O1-N2-C3 111°; O1-N2-C3-C4 -178°; C4-N5-C6-N7 170°; N5-C6-N7-C8 -81°; C6-N7-C8-C9 122°	0.80
5	H17-O1-N2-C3 -123°; O1-N2-C3-C4 -133°; C4-N5-C6-N7 27°; N5-C6-N7-C8 -102°; C6-N7-C8-C9 24°	2.04

**C=C/C=C(/CC(C)=O)C(=O)C(F)(F)F**

conformer	shape	energy above the lowest (kcal/mol)
1	C1-C2-C3-C4 179°; C3-C4-C5-C6 -115°; C4-C5-C6-C7 -175°; C3-C4-C9-O10 29°; C4-C9-C11-F12 171°	0.00
2	C1-C2-C3-C4 180°; C3-C4-C5-C6 -125°; C4-C5-C6-C7 176°; C3-C4-C9-O10 -133°; C4-C9-C11-F12 14°	0.25
3	C1-C2-C3-C4 -180°; C3-C4-C5-C6 125°; C4-C5-C6-C7 -171°; C3-C4-C9-O10 131°; C4-C9-C11-F12 -136°	0.27
4	C1-C2-C3-C4 -179°; C3-C4-C5-C6 -104°; C4-C5-C6-C7 -148°; C3-C4-C9-O10 165°; C4-C9-C11-F12 -44°	1.26
5	C1-C2-C3-C4 45°; C3-C4-C5-C6 -124°; C4-C5-C6-C7 175°; C3-C4-C9-O10 -131°; C4-C9-C11-F12 125°	2.65

**O/N=C/c1ccno1**

conformer	shape	energy above the lowest (kcal/mol)
1	H9-O1-N2-C3 180°; N2-C3-C4-C5 -1°	0.00
2	H9-O1-N2-C3 -180°; N2-C3-C4-C5 -180°	1.07